Bond dissociation enthalpy by substituent, computed (gas phase, 298.15 K, from a machine-learned potential, ±0.6 kcal/mol)

substituent	molecule	product	bond dissociation enthalpy (kcal/mol)
methylthio	COP(=O)(OC)OCC(=O)CSC	COP(=O)(OC)OC[C]=O + [CH2]SC	77.1
H	COP(=O)(OC)OCC(C)=O	COP(=O)(OC)OC[C]=O + [CH3]	85.5
mercapto	COP(=O)(OC)OCC(=O)CS	COP(=O)(OC)OC[C]=O + [CH2]S	78.0
phenyl	COP(=O)(OC)OCC(=O)Cc1ccccc1	COP(=O)(OC)OC[C]=O + [CH2]c1ccccc1	72.8
ethynyl	C#CCC(=O)COP(=O)(OC)OC	C#C[CH2] + COP(=O)(OC)OC[C]=O	73.0
bromo	COP(=O)(OC)OCC(=O)CBr	COP(=O)(OC)OC[C]=O + [CH2]Br	82.6
hydroxymethyl	COP(=O)(OC)OCC(=O)CCO	COP(=O)(OC)OC[C]=O + [CH2]CO	89.6